Computed isomers (gas phase, 298.15 K)

C8H10N2O (±0.2 kcal/mol)

isomer: enthalpy above the lowest of these (kcal/mol)
CNc1cccc(/C=N/O)c1: 0.0
CNc1cccc(/C=N\O)c1: 2.3

C11H16BNO3 (±0.3 kcal/mol)

CO/C(CB(O)O)=N\CCc1ccccc1: 0.0
CO/C(CB(O)O)=N/CCc1ccccc1: 0.6

C4H11NSi (±0.16 kcal/mol)

CC[C@H]1C[N@]1[SiH3]: 0.0
CC[C@H]1C[N@@]1[SiH3]: 1.7

C8H9NO2S2 (±0.6 kcal/mol)

CS(=O)(=O)[C@H]1CSc2ncccc21: 0.0
COc1nc2c(s1)S[C@H](C(C)=O)C2: 10.6
C=Cc1cc(S)nc(S(C)(=O)=O)c1: 18.0
CSSCc1ccc([N+](=O)[O-])cc1: 52.2
O=[N+]([O-])CSSCc1ccccc1: 55.6